# Conformers (calculated, gas phase, atoms numbered as in the SMILES, hydrogens last, machine-learned potential, ±0.1 kcal/mol)

## O=C(C[C@@H]1CCc2ncncc21)[C@]12CCCCC[C@H]1NCCCC2

conformer: shape | energy above the lowest (kcal/mol)
- 1: O1-C2-C3-C4 15°; C2-C3-C4-C5 -169°; O1-C2-C13-C14 143° | 0.00
- 2: O1-C2-C3-C4 -18°; C2-C3-C4-C5 -69°; O1-C2-C13-C14 134° | 0.73
- 3: O1-C2-C3-C4 34°; C2-C3-C4-C5 -74°; O1-C2-C13-C14 147° | 1.23
- 4: O1-C2-C3-C4 57°; C2-C3-C4-C5 -72°; O1-C2-C13-C14 134° | 1.32
- 5: O1-C2-C3-C4 -14°; C2-C3-C4-C5 -66°; O1-C2-C13-C14 -8° | 1.68

## CNc1cnc(C#Cc2ccccc2)o1

- 1: C1-N2-C3-C4 -13° | 0.00
- 2: C1-N2-C3-C4 142° | 1.26

## OB(O)CCOc1nc[nH]n1

- 1: H12-O1-B2-O3 178°; O1-B2-O3-H13 -2°; O1-B2-C4-C5 -26°; B2-C4-C5-O6 54°; C4-C5-O6-C7 80° | 0.00
- 2: H12-O1-B2-O3 -177°; O1-B2-O3-H13 -179°; O1-B2-C4-C5 33°; B2-C4-C5-O6 -58°; C4-C5-O6-C7 -179° | 2.76
- 3: H12-O1-B2-O3 3°; O1-B2-O3-H13 -1°; O1-B2-C4-C5 41°; B2-C4-C5-O6 59°; C4-C5-O6-C7 -177° | 5.42
- 4: H12-O1-B2-O3 1°; O1-B2-O3-H13 -3°; O1-B2-C4-C5 130°; B2-C4-C5-O6 -55°; C4-C5-O6-C7 -78° | 5.77
- 5: H12-O1-B2-O3 4°; O1-B2-O3-H13 -8°; O1-B2-C4-C5 106°; B2-C4-C5-O6 -75°; C4-C5-O6-C7 82° | 6.76